**Computed bonds broken and formed (isolated molecules, 298.15 K, bond dissociation enthalpies in kJ/mol, from a machine-learned potential, ±3 kJ/mol)**

C#CCNC(=O)c1cccc(C(C)=O)c1 + [H][H] -> C#CCNC(=O)c1cccc(C=O)c1 + C: ΔH -26.4 kJ/mol
  broken: C-C in C#CCNC(=O)c1cccc(C(C)=O)c1 358.0, H-H in [H][H] 435.4
  formed: C-H in C#CCNC(=O)c1cccc(C=O)c1 381.8, C-H in C 438.0

C#CCNC(=O)c1cccc(C)c1 + C -> CNC(=O)c1cccc(C)c1 + C#CC: ΔH 4.9 kJ/mol
  broken: N-C in C#CCNC(=O)c1cccc(C)c1 339.3, C-H in C 438.0
  formed: N-C in CNC(=O)c1cccc(C)c1 389.5, C-H in C#CC 382.9

C#CCNC(=O)c1cccc(C=O)c1 + CCl -> C#CC + O=Cc1cccc(C(=O)NCCl)c1: ΔH -17.1 kJ/mol
  broken: C-C in C#CCNC(=O)c1cccc(C=O)c1 484.2, C-Cl in CCl 349.7
  formed: C-C in C#CC 528.0, C-Cl in O=Cc1cccc(C(=O)NCCl)c1 323.0

C#CCNC(=O)c1cccc(CC)c1 + CCl -> C#CCNC(=O)c1cccc(C)c1 + CCCl: ΔH -8.5 kJ/mol
  broken: C-C in C#CCNC(=O)c1cccc(CC)c1 429.4, C-Cl in CCl 349.7
  formed: C-C in C#CCNC(=O)c1cccc(C)c1 433.4, C-Cl in CCCl 354.2

C#CCNC(=O)c1cccc(Cl)c1 + ClCl -> Cl + C#CC(Cl)NC(=O)c1cccc(Cl)c1: ΔH -114.5 kJ/mol
  broken: H-C in C#CCNC(=O)c1cccc(Cl)c1 343.8, Cl-Cl in ClCl 242.0
  formed: H-Cl in Cl 431.1, C-Cl in C#CC(Cl)NC(=O)c1cccc(Cl)c1 269.2

C#CCNC(=O)c1cccc(N)c1 + N -> C#CN + CNC(=O)c1cccc(N)c1: ΔH 37.9 kJ/mol
  broken: C-C in C#CCNC(=O)c1cccc(N)c1 484.7, N-H in N 448.6
  formed: C-N in C#CN 505.5, C-H in CNC(=O)c1cccc(N)c1 389.9

C#Cc1cccc(C(=O)NCC(=O)OC)c1 + Br -> C#CBr + COC(=O)CNC(=O)c1ccccc1: ΔH 78.2 kJ/mol
  broken: C-C in C#Cc1cccc(C(=O)NCC(=O)OC)c1 584.1, Br-H in Br 364.7
  formed: C-Br in C#CBr 398.6, C-H in COC(=O)CNC(=O)c1ccccc1 472.0

C#Cc1cccc(C(=O)NCC(C)(C)C)c1 + C -> CC(=O)NCC(C)(C)C + C#Cc1ccccc1: ΔH 20.7 kJ/mol
  broken: C-C in C#Cc1cccc(C(=O)NCC(C)(C)C)c1 423.3, C-H in C 438.0
  formed: C-C in CC(=O)NCC(C)(C)C 368.4, C-H in C#Cc1ccccc1 472.2